**Binding of pairs of molecules, computed (isolated molecules, best geometry found, against the relaxed molecules far apart, ±0.1 kcal/mol)**

pair                                                        energy gained on contact (kcal/mol)  closest contact
CP(C)CF with FC(F)F (fluoroform)                            3.4                                  F···H 2.28 Å
O (water) with CSSC (dimethyl disulfide)                    4.6                                  H···S 2.47 Å
c1ccncc1 (pyridine) with CC(C)=O (acetone)                  5.0                                  H···O 2.37 Å
NCC(=O)CO with Fc1ccccc1 (fluorobenzene)                    5.7                                  H···H 2.74 Å
COCCN with c1cnc[nH]1                                       5.8                                  N···H 1.97 Å
NC(N)=[NH2+] (guanidinium) with O=c1cccc[nH]1 (2-pyridone)  30.2                                 H···O 1.82 Å

18
CP(C)CF and FC(F)F, energy gained on contact 3.4 kcal/mol
C -1.2876 -0.8248 0.7599
P -1.4191 -0.6830 -1.0638
C -0.4942 -2.1854 -1.5657
C -0.1142 0.5777 -1.3549
F 1.1145 0.2721 -0.7457
H -0.2662 -1.0277 1.0797
H -1.6330 0.0968 1.2258
H -1.9326 -1.6357 1.0956
H 0.4829 -2.2400 -1.0878
H -0.3690 -2.1978 -2.6475
H -1.0773 -3.0621 -1.2865
H -0.4405 1.5393 -0.9600
H 0.0732 0.6736 -2.4241
F 0.1935 2.2479 1.5346
C 1.5012 2.0910 1.7585
F 2.1043 3.2503 1.5060
F 1.6675 1.8045 3.0479
H 1.8965 1.3033 1.1279

13
O and CSSC, energy gained on contact 4.6 kcal/mol
O 1.2403 1.2665 1.3271
H 1.9438 1.9101 1.4174
H 1.0437 1.2434 0.3834
C 1.0491 -1.3859 -0.8959
S 0.2706 0.0670 -1.6414
S -1.6960 -0.2142 -1.2072
C -1.8393 0.4325 0.4751
H 2.1065 -1.3330 -1.1512
H 0.9415 -1.3636 0.1851
H 0.6139 -2.2894 -1.3120
H -2.8821 0.2931 0.7571
H -1.2008 -0.1156 1.1618
H -1.5911 1.4891 0.5007

21
c1ccncc1 and CC(C)=O, energy gained on contact 5.0 kcal/mol
C -1.0944 -1.6374 2.7839
C -0.6502 -0.3260 2.6923
C -0.2100 0.1475 1.4613
N -0.1928 -0.5973 0.3506
C -0.6251 -1.8575 0.4545
C -1.0822 -2.4221 1.6385
H -1.4418 -2.0392 3.7250
H -0.6408 0.3238 3.5547
H 0.1454 1.1637 1.3509
H -0.6039 -2.4436 -0.4558
H -1.4174 -3.4486 1.6567
C -0.4483 1.6134 -2.1633
C 0.8574 1.6925 -1.4185
C 1.9750 0.8256 -1.9326
O 1.0045 2.4243 -0.4620
H -1.2211 2.1442 -1.6164
H -0.3245 2.0632 -3.1500
H -0.7345 0.5726 -2.3018
H 1.7233 -0.2120 -1.7134
H 2.9068 1.0875 -1.4412
H 2.0748 0.9255 -3.0134